Torsional profiles (computed, gas phase, the rest relaxed at each angle, atoms numbered as in the SMILES, hydrogens last, from a machine-learned potential, ±0.004 eV):

CS[C@@H]1C=CCCC1

C1-S2-C3-C4 angle (degrees): torsional energy (eV)
-120: 0.086
-60: 0.049
0: 0.111
60: 0.050
120: 0.244
180: 0.028

C[C@@H](C#N)N(C)C

C1-C2-N5-C6 angle (degrees): torsional energy (eV)
-120: 0.230
-60: 0.000
0: 0.389
60: 0.120
120: 0.312
180: 0.091

COc1ccc(/C=C/Br)cc1

C5-C6-C7-C8 angle (degrees): torsional energy (eV)
-120: 0.083
-60: 0.088
0: 0.000
60: 0.088
120: 0.083
180: 0.010